Bond dissociation enthalpy by substituent, computed (gas phase, 298.15 K, ±0.6 kcal/mol)

| substituent | molecule | product | bond dissociation enthalpy (kcal/mol) |
| --- | --- | --- | --- |
| trimethylsilyl | COc1ccc(CC(O)[Si](C)(C)C)cc1 | COc1ccc(CC([O])[Si](C)(C)C)cc1 + [H] | 94.7 |
| H | COc1ccc(CCO)cc1 | COc1ccc(CC[O])cc1 + [H] | 106.0 |
| amino | COc1ccc(CC(N)O)cc1 | COc1ccc(CC(N)[O])cc1 + [H] | 106.5 |
| hydroxy | COc1ccc(CC(O)O)cc1 | COc1ccc(CC([O])O)cc1 + [H] | 106.8 |
| hydroxymethyl | COc1ccc(CC(O)CO)cc1 | COc1ccc(CC([O])CO)cc1 + [H] | 107.3 |
| fluoromethyl | COc1ccc(CC(O)CF)cc1 | COc1ccc(CC([O])CF)cc1 + [H] | 107.5 |
| cyano | COc1ccc(CC(O)C#N)cc1 | COc1ccc(CC([O])C#N)cc1 + [H] | 108.7 |